Conformers, calculated (gas phase, atoms numbered as in the SMILES, hydrogens last, ±0.4 kJ/mol)

O=C(CBr)OC(=O)Cc1ccccc1

conformer,shape,energy above the lowest (kJ/mol)
1,O1-C2-C3-Br4 -4°; O1-C2-O5-C6 -29°; C2-O5-C6-O7 145°; O5-C6-C8-C9 -39°; C6-C8-C9-C10 -63°,0.0
2,O1-C2-C3-Br4 -129°; O1-C2-O5-C6 -146°; C2-O5-C6-O7 20°; O5-C6-C8-C9 -173°; C6-C8-C9-C10 -86°,2.1
3,O1-C2-C3-Br4 -127°; O1-C2-O5-C6 -144°; C2-O5-C6-O7 16°; O5-C6-C8-C9 -77°; C6-C8-C9-C10 -79°,3.0
4,O1-C2-C3-Br4 -107°; O1-C2-O5-C6 -17°; C2-O5-C6-O7 139°; O5-C6-C8-C9 -42°; C6-C8-C9-C10 -64°,3.6
5,O1-C2-C3-Br4 130°; O1-C2-O5-C6 144°; C2-O5-C6-O7 -18°; O5-C6-C8-C9 -136°; C6-C8-C9-C10 -80°,4.2

CO[C@H]1CCC[C@H](N)C1

conformer,shape,energy above the lowest (kJ/mol)
1,C1-O2-C3-C4 76°; C6-C7-N8-H21 61°; O2 on C3 axial; N8 on C7 equatorial,0.0
2,C1-O2-C3-C4 166°; C6-C7-N8-H21 -58°; O2 on C3 axial; N8 on C7 equatorial,0.3
3,C1-O2-C3-C4 160°; C6-C7-N8-H21 60°; O2 on C3 equatorial; N8 on C7 axial,3.1
4,C1-O2-C3-C4 76°; C6-C7-N8-H21 -58°; O2 on C3 equatorial; N8 on C7 axial,7.0
5,C1-O2-C3-C4 -57°; C6-C7-N8-H21 62°; O2 on C3 equatorial; N8 on C7 axial,11.4

N#Cc1ccc([C@H]2CCC=C[C@H]2[C@H]2CO2)cc1

conformer,shape,energy above the lowest (kJ/mol)
1,C5-C6-C7-C8 -39°; C11-C12-C13-C14 -10°,0.0
2,C5-C6-C7-C8 -34°; C11-C12-C13-C14 -10°,0.1
3,C5-C6-C7-C8 156°; C11-C12-C13-C14 -140°,0.7

N#Cc1ccc([C@H]2CCC=C[C@@H]2[C@H]2CO2)cc1

conformer,shape,energy above the lowest (kJ/mol)
1,C5-C6-C7-C8 -61°; C11-C12-C13-C14 -31°,0.0
2,C5-C6-C7-C8 -59°; C11-C12-C13-C14 88°,1.6
3,C5-C6-C7-C8 -97°; C11-C12-C13-C14 93°,1.7
4,C5-C6-C7-C8 -98°; C11-C12-C13-C14 -31°,4.4

N#Cc1ccc([C@H]2CCC=C[C@@H]2[C@@H]2CO2)cc1

conformer,shape,energy above the lowest (kJ/mol)
1,C5-C6-C7-C8 -61°; C11-C12-C13-C14 143°,0.0
2,C5-C6-C7-C8 -50°; C11-C12-C13-C14 5°,5.9
3,C5-C6-C7-C8 -95°; C11-C12-C13-C14 140°,7.1

O=C(OCBr)n1cc(NOCC/C=N/O)nn1

conformer,shape,energy above the lowest (kJ/mol)
1,O1-C2-O3-C4 5°; C2-O3-C4-Br5 83°; O1-C2-N6-C7 2°; C7-C8-N9-O10 -22°; C8-N9-O10-C11 128°,0.0
2,O1-C2-O3-C4 -8°; C2-O3-C4-Br5 -88°; O1-C2-N6-C7 170°; C7-C8-N9-O10 -23°; C8-N9-O10-C11 119°,2.4
3,O1-C2-O3-C4 6°; C2-O3-C4-Br5 84°; O1-C2-N6-C7 -177°; C7-C8-N9-O10 -24°; C8-N9-O10-C11 136°,7.0
4,O1-C2-O3-C4 -5°; C2-O3-C4-Br5 -86°; O1-C2-N6-C7 175°; C7-C8-N9-O10 -26°; C8-N9-O10-C11 129°,7.7
5,O1-C2-O3-C4 1°; C2-O3-C4-Br5 -179°; O1-C2-N6-C7 1°; C7-C8-N9-O10 27°; C8-N9-O10-C11 -113°,9.9